# Bond lengths and angles (calculated, isolated molecules, atoms numbered as in the SMILES, hydrogens last)

## c1nnc2nnc3c(c2n1)CCNCC3

bond: length (Å)
- C1:N2: 1.374
- N2:N3: 1.292
- N3:C4: 1.366
- C4:N5: 1.358
- N5:N6: 1.296
- N6:C7: 1.372
- C7:C8: 1.381
- C8:C9: 1.409
- C9:N10: 1.361
- C8-C11: 1.499
- C11-C12: 1.529
- C12-N13: 1.455
- N13-C14: 1.456
- C14-C15: 1.528
- N10:C1: 1.304
- C9:C4: 1.400
- C15-C7: 1.499

angle: value (degrees)
- N2-C1-N10: 127.6
- C1-N2-N3: 118.7
- N2-N3-C4: 118.0
- N3-C4-N5: 114.8
- N3-C4-C9: 121.7
- N5-C4-C9: 123.5
- C4-N5-N6: 118.2
- N5-N6-C7: 121.6
- N6-C7-C8: 123.5
- N6-C7-C15: 114.2
- C8-C7-C15: 122.3
- C7-C8-C9: 115.2
- C7-C8-C11: 123.2
- C9-C8-C11: 121.6

## c1nnc2nocc2n1

bond: length (Å)
- C1:N2: 1.404
- N2:N3: 1.282
- N3:C4: 1.375
- C4:N5: 1.321
- N5:O6: 1.385
- O6:C7: 1.337
- C7:C8: 1.368
- C8:N9: 1.363
- N9:C1: 1.299
- C8:C4: 1.413

angle: value (degrees)
- N2-C1-N9: 128.5
- C1-N2-N3: 120.6
- N2-N3-C4: 115.2
- N3-C4-N5: 124.6
- N3-C4-C8: 122.4
- N5-C4-C8: 113.0
- C4-N5-O6: 103.3
- N5-O6-C7: 111.8
- O6-C7-C8: 108.2
- C7-C8-N9: 134.6
- C7-C8-C4: 103.7
- N9-C8-C4: 121.7
- C8-N9-C1: 111.6

## c1nnc2ocnc2n1

bond: length (Å)
- C1:N2: 1.335
- N2:N3: 1.345
- N3:C4: 1.301
- C4:O5: 1.361
- O5:C6: 1.366
- C6:N7: 1.289
- N7:C8: 1.389
- C8:N9: 1.313
- N9:C1: 1.347
- C8:C4: 1.400

angle: value (degrees)
- N2-C1-N9: 128.8
- C1-N2-N3: 119.4
- N2-N3-C4: 113.5
- N3-C4-O5: 125.8
- N3-C4-C8: 126.1
- O5-C4-C8: 108.1
- C4-O5-C6: 102.5
- O5-C6-N7: 117.8
- C6-N7-C8: 102.7
- N7-C8-N9: 130.1
- N7-C8-C4: 108.9
- N9-C8-C4: 121.0
- C8-N9-C1: 111.1